Calculated deprotonation enthalpies (isolated molecules, 298.15 K, ±3 kJ/mol):

**COC(=O)c1ccc(OC)cc1NC(C)=O**

ion formed: atom; deprotonation enthalpy (kJ/mol)
COC(=O)c1ccc(OC)cc1[N-]C(C)=O: N; 1473.4
[CH2-]C(=O)Nc1cc(OC)ccc1C(=O)OC: C; 1523.5

**COC(=O)c1cccc(C#CC2(NN)CCC(C(C)C)CC2)n1**

COC(=O)c1cccc(C#CC2([N-]N)CCC(C(C)C)CC2)n1: N; 1579.6
COC(=O)c1cccc(C#CC2(N[NH-])CCC(C(C)C)CC2)n1: N; 1617.1

**COC(=O)c1cccc(CCO)c1C#CCl**

COC(=O)c1cccc(CC[O-])c1C#CCl: O; 1534.1